## Calculated geometry and vibrations (isolated molecules, Å, at the energy minimum)

### CCO[C@@]1(C)CC[C@@H]2[C@@H]1CC[C@]2(Cl)NS(=O)(=O)c1cccnc1, C16H23ClN2O3S

Harmonic vibrations (cm^-1): 18, 26, 44, 46, 50, 66, 78, 86, 131, 163, 176, 184, 186, 201, 230, 240, 263, 291, 300, 313, 321, 342, 356, 373, 386, 399, 420, 424, 467, 485, 512, 540, 547, 554, 579, 605, 613, 628, 652, 715, 747, 757, 773, 803, 808, 816, 828, 862, 879, 920, 943, 956, 957, 965, 978, 984, 987, 1008, 1012, 1039, 1040, 1053, 1068, 1076, 1110, 1125, 1129, 1134, 1142, 1155, 1170, 1185, 1205, 1210, 1215, 1222, 1222, 1248, 1265, 1277, 1282, 1291, 1302, 1322, 1337, 1341, 1347, 1357, 1366, 1391, 1396, 1402, 1410, 1416, 1422, 1447, 1461, 1484, 1488, 1490, 1493, 1502, 1506, 1508, 1509, 1514, 1525, 1619, 1624, 3024, 3029, 3036, 3044, 3045, 3051, 3054, 3070, 3071, 3098, 3105, 3108, 3117, 3121, 3124, 3127, 3135, 3172, 3180, 3198, 3202, 3217, 3563
Zero-point energy: 1003.2 kJ/mol
Entropy at 298.15 K (vibrations below 60 cm^-1 counted as 60): 652.4 J/(mol K)
Rotational constants (GHz): 0.556, 0.118, 0.113

46
CCO[C@@]1(C)CC[C@@H]2[C@@H]1CC[C@]2(Cl)NS(=O)(=O)c1cccnc1 C16H23ClN2O3S
C -4.052 2.519 -0.347
C -5.083 2.609 0.759
Cl 1.638 -2.295 -0.951
H -2.896 -0.063 -2.347
N 4.969 -2.622 1.565
N 1.749 0.319 -0.353
O 3.662 1.787 -0.232
H -4.430 1.925 -1.182
O 2.668 0.927 1.884
H 6.332 -3.731 0.506
C 5.722 -2.838 0.484
H 0.294 -2.186 1.348
C -1.095 0.382 0.249
H 3.600 -1.353 2.446
H -1.003 -1.489 -0.792
H 4.956 -0.161 -1.441
H 1.305 -0.899 1.986
H -1.589 -0.965 1.891
C -0.747 0.200 -2.088
O -2.826 1.984 0.137
C 4.199 -1.533 1.563
C 5.762 -1.990 -0.619
C 0.889 -0.818 -0.172
H -0.554 1.331 0.207
H -3.700 -0.298 1.165
C -0.788 -0.294 1.584
H -0.630 0.428 2.382
H 1.896 0.570 -1.321
H -5.351 1.620 1.127
C -3.525 -0.343 0.091
H -4.469 -0.169 -0.424
C 0.501 -1.120 1.294
H -3.195 -1.350 -0.168
C -2.479 0.682 -0.322
H 6.408 -2.214 -1.455
H -0.622 -0.408 -2.982
C -2.217 0.645 -1.870
H -5.986 3.101 0.396
C 4.158 -0.642 0.496
H -3.833 3.516 -0.734
S 3.071 0.738 0.532
C 4.961 -0.861 -0.617
H -2.408 1.624 -2.306
H -4.684 3.186 1.590
H -0.105 1.078 -2.173
C -0.471 -0.531 -0.789

### COP(=O)(OC)O[C@@H]1C[C@@H](SC)CO1, C7H15O5PS

Harmonic vibrations (cm^-1): 25, 35, 49, 68, 75, 88, 103, 107, 116, 148, 163, 183, 208, 221, 265, 305, 324, 369, 401, 440, 498, 528, 544, 579, 738, 742, 788, 829, 867, 883, 942, 960, 971, 976, 979, 997, 1019, 1082, 1089, 1114, 1122, 1145, 1192, 1194, 1194, 1220, 1220, 1238, 1282, 1315, 1334, 1339, 1350, 1361, 1406, 1409, 1477, 1482, 1486, 1487, 1492, 1508, 1509, 1519, 1519, 1527, 3045, 3054, 3056, 3059, 3070, 3078, 3115, 3128, 3132, 3140, 3146, 3148, 3150, 3168, 3169
Zero-point energy: 614.9 kJ/mol
Entropy at 298.15 K (vibrations below 60 cm^-1 counted as 60): 560.9 J/(mol K)
Rotational constants (GHz): 1.180, 0.267, 0.243

29
COP(=O)(OC)O[C@@H]1C[C@@H](SC)CO1 C7H15O5PS
H -1.306 -0.618 0.832
H -2.800 -1.310 -3.563
O -0.069 -0.083 -0.741
H 1.728 1.649 0.348
O -0.725 -2.511 -1.000
H 0.841 -3.387 -2.044
C 1.503 4.096 1.709
H 0.214 -4.270 -0.627
C 0.478 -3.296 -1.024
H 2.630 -0.349 1.196
O 0.633 -0.891 1.315
O -0.102 -1.103 -3.052
S 1.927 2.557 2.542
C -0.210 1.267 1.212
O -2.243 -0.727 -1.652
H 1.230 -2.831 -0.391
H -4.109 -0.893 -2.429
H 1.855 -0.139 2.781
H -0.660 1.316 2.204
P -0.720 -1.115 -1.737
C 1.721 -0.035 1.703
C -3.153 -1.393 -2.538
C 1.309 1.389 1.320
H -3.246 -2.440 -2.258
H 1.973 4.140 0.729
H 1.888 4.906 2.324
H -0.669 2.004 0.561
H 0.426 4.206 1.612
C -0.344 -0.139 0.672

### COc1cccc(C(=O)CS)c1, C9H10O2S

Harmonic vibrations (cm^-1): 28, 59, 98, 133, 153, 175, 218, 224, 282, 296, 368, 432, 458, 474, 537, 565, 590, 675, 694, 714, 764, 804, 832, 888, 902, 914, 991, 1011, 1013, 1076, 1085, 1109, 1170, 1183, 1183, 1215, 1252, 1278, 1313, 1322, 1367, 1462, 1474, 1492, 1507, 1516, 1529, 1639, 1647, 1731, 2704, 3028, 3092, 3099, 3157, 3164, 3194, 3210, 3220, 3230
Zero-point energy: 448.3 kJ/mol
Entropy at 298.15 K (vibrations below 60 cm^-1 counted as 60): 452.0 J/(mol K)
Rotational constants (GHz): 1.616, 0.445, 0.370

22
COc1cccc(C(=O)CS)c1 C9H10O2S
C 0.789 -0.885 -1.379
H 1.678 -2.808 -1.086
H -0.147 2.782 3.222
C 0.070 0.152 -0.806
C -1.663 1.132 2.491
H 1.329 1.138 -3.043
H -0.184 0.347 -3.546
C -0.009 -1.059 1.289
C 1.115 -2.013 -0.618
C -1.111 1.207 1.084
O 1.221 -0.900 -2.665
O -1.306 2.212 0.428
S -0.381 1.556 3.705
H -0.200 1.042 -1.353
H -0.293 -1.128 2.328
H -2.000 0.132 2.752
H 1.323 0.035 -4.437
H 0.980 -2.964 1.288
C -0.332 0.062 0.532
C 0.897 0.227 -3.458
H -2.494 1.826 2.568
C 0.719 -2.093 0.704

### CCc1cc(NC[C@@H]2CCO[C@@H]3C[C@@]23/C=N/O)ncn1, C14H20N4O2

Harmonic vibrations (cm^-1): 17, 30, 38, 51, 63, 112, 124, 135, 155, 171, 196, 219, 255, 263, 280, 297, 300, 318, 376, 380, 401, 432, 463, 472, 511, 529, 539, 560, 572, 599, 658, 689, 700, 726, 790, 800, 808, 820, 838, 858, 864, 895, 913, 939, 958, 971, 990, 994, 998, 1005, 1012, 1024, 1052, 1072, 1085, 1095, 1097, 1106, 1129, 1168, 1184, 1208, 1224, 1237, 1259, 1265, 1282, 1293, 1305, 1319, 1331, 1338, 1348, 1366, 1370, 1380, 1395, 1404, 1408, 1427, 1443, 1464, 1476, 1488, 1489, 1498, 1502, 1504, 1518, 1519, 1551, 1604, 1651, 1688, 3016, 3038, 3043, 3049, 3066, 3076, 3080, 3088, 3094, 3112, 3120, 3126, 3130, 3135, 3138, 3171, 3184, 3232, 3596, 3844
Zero-point energy: 885.1 kJ/mol
Entropy at 298.15 K (vibrations below 60 cm^-1 counted as 60): 585.9 J/(mol K)
Rotational constants (GHz): 0.625, 0.182, 0.168

40
CCc1cc(NC[C@@H]2CCO[C@@H]3C[C@@]23/C=N/O)ncn1 C14H20N4O2
H -4.132 1.933 -2.311
H -5.272 3.031 -0.375
H -2.833 3.121 -2.224
C -4.545 3.571 -0.979
C 2.551 -3.461 0.816
C 1.042 -1.561 -1.862
N 0.295 1.093 1.008
C 1.512 -2.599 -0.907
C 0.939 0.051 1.780
H 3.660 -1.061 -1.182
H 1.787 -4.222 1.002
H 0.644 -3.119 -0.505
O 4.374 1.075 -0.545
H 1.921 0.427 2.061
C 2.874 -0.536 -0.641
H -0.012 -1.608 -2.100
H 3.510 -3.840 1.159
O 2.669 -3.323 -0.627
N -1.781 0.117 1.298
C 2.182 -2.173 1.611
H -0.934 2.562 -0.857
C -2.897 1.728 -0.614
C -1.555 1.848 -0.335
C -1.014 1.007 0.657
H -5.078 4.151 -1.731
H 1.667 -1.163 -2.647
H 0.362 -0.124 2.686
H 0.106 -1.760 1.026
C -3.070 0.100 0.947
C 1.074 -1.258 1.004
H 3.081 -1.563 1.723
C -3.580 2.587 -1.636
N -3.682 0.841 0.038
H 0.906 1.553 0.351
H -4.009 4.263 -0.330
H -3.686 -0.618 1.474
H 4.403 1.962 -0.180
C 1.549 -1.182 -0.443
N 3.072 0.651 -0.221
H 1.901 -2.502 2.614

### CCc1cc(NC[C@@H]2CCO[C@@H]3C[C@]23/C=N/O)ncn1, C14H20N4O2

Harmonic vibrations (cm^-1): 19, 22, 31, 45, 47, 84, 134, 139, 151, 157, 185, 198, 224, 266, 275, 281, 299, 353, 386, 399, 409, 423, 454, 468, 481, 496, 507, 536, 551, 587, 626, 680, 694, 750, 784, 799, 804, 817, 847, 856, 910, 928, 933, 949, 968, 974, 985, 996, 1000, 1013, 1029, 1047, 1064, 1072, 1088, 1099, 1120, 1130, 1135, 1152, 1201, 1205, 1215, 1221, 1254, 1268, 1282, 1293, 1304, 1322, 1335, 1345, 1353, 1357, 1358, 1381, 1393, 1408, 1411, 1421, 1448, 1455, 1477, 1484, 1488, 1490, 1503, 1505, 1512, 1520, 1564, 1607, 1645, 1691, 2988, 2996, 3042, 3043, 3049, 3049, 3094, 3094, 3100, 3110, 3120, 3121, 3137, 3148, 3154, 3177, 3210, 3248, 3618, 3844
Zero-point energy: 884.7 kJ/mol
Entropy at 298.15 K (vibrations below 60 cm^-1 counted as 60): 592.7 J/(mol K)
Rotational constants (GHz): 0.615, 0.154, 0.145

40
CCc1cc(NC[C@@H]2CCO[C@@H]3C[C@]23/C=N/O)ncn1 C14H20N4O2
C 2.399 0.214 1.479
C 0.043 -0.607 1.311
H -0.243 2.036 0.218
N 3.601 -1.132 3.062
H 0.272 -1.238 2.172
C -2.533 -0.742 -3.454
H -0.873 -0.939 -1.291
C 3.131 -0.440 0.331
C 3.453 0.976 0.692
N -1.366 -0.293 1.338
H 0.747 0.998 -0.798
H 1.895 3.122 1.061
H 4.387 1.175 1.202
C 0.946 0.627 1.335
H -1.484 -1.012 -3.577
C 2.783 -0.179 2.851
H 4.454 -2.016 4.463
H 0.261 -1.203 0.427
H -1.759 0.071 2.190
H -4.479 -1.627 -3.735
H 2.371 0.381 3.690
O 3.083 1.982 -0.197
H -3.231 -2.786 -3.273
H 2.581 -0.559 -0.591
C 1.836 2.592 0.102
H -3.277 -2.155 -4.921
C -2.183 -0.148 0.263
O 3.846 -1.274 4.435
C -1.837 -0.522 -1.046
H 1.674 3.322 -0.687
H -2.732 0.122 -4.089
C 0.733 1.555 0.142
N -4.003 0.176 -1.769
C -4.220 0.496 -0.499
C -2.789 -0.343 -2.031
H -5.191 0.918 -0.270
C -3.435 -1.900 -3.874
H 0.692 1.204 2.234
H 3.836 -1.219 0.574
N -3.391 0.369 0.533